# Bond lengths and angles of CSc1nsc(N)n1, calculated (gas phase, atoms numbered as in the SMILES, hydrogens last)

| bond | length (Å) |
| --- | --- |
| C1-S2 | 1.798 |
| S2-C3 | 1.742 |
| C3:N4 | 1.310 |
| N4:S5 | 1.665 |
| S5:C6 | 1.730 |
| C6-N7 | 1.362 |
| C6:N8 | 1.306 |
| N8:C3 | 1.371 |
| C1-H9 | 1.086 |
| C1-H10 | 1.085 |
| C1-H11 | 1.087 |
| N7-H12 | 1.006 |
| N7-H13 | 1.003 |

| angle | value (degrees) |
| --- | --- |
| C1-S2-C3 | 99.5 |
| S2-C3-N4 | 122.7 |
| S2-C3-N8 | 116.4 |
| N4-C3-N8 | 120.8 |
| C3-N4-S5 | 106.9 |
| N4-S5-C6 | 92.2 |
| S5-C6-N7 | 124.3 |
| S5-C6-N8 | 112.2 |
| N7-C6-N8 | 123.4 |
| C6-N8-C3 | 107.9 |